**Enthalpies of homolysis (calculated, gas phase, 298.15 K, some bonds left out, machine-learned potential, ±0.5 kcal/mol)**

O=C1CC1c1ccncc1

bond,radicals formed,enthalpy of homolysis (kcal/mol)
C-H,O=C1C[C]1c1ccncc1 + [H] (hydrogen atom),90.4
C-H,O=C1CC1c1c[c]ncc1 + [H] (hydrogen atom),107.4
C-H,O=C1CC1c1[c]cncc1 + [H] (hydrogen atom),113.0

C#CCC1CCC1=O

bond,radicals formed,enthalpy of homolysis (kcal/mol)
C-C,C#C[CH2] + O=C1[CH]CC1,72.3
C-H,C#C[CH]C1CCC1=O + [H] (hydrogen atom),88.4
C-H,C#CC[C]1CCC1=O + [H] (hydrogen atom),90.8
C-H,C#CCC1C[CH]C1=O + [H] (hydrogen atom),93.5
C-H,C#CCC1[CH]CC1=O + [H] (hydrogen atom),101.4
C-C,[C]#C + [CH2]C1CCC1=O,124.0
C-H,[C]#CCC1CCC1=O + [H] (hydrogen atom),133.3

C=C(C)C1CCC1=O

bond,radicals formed,enthalpy of homolysis (kcal/mol)
C-H,C=C(C)[C]1CCC1=O + [H] (hydrogen atom),79.8
C-H,[CH2]C(=C)C1CCC1=O + [H] (hydrogen atom),88.7
C-C,C=[C]C + O=C1[CH]CC1,91.9
C-H,C=C(C)C1C[CH]C1=O + [H] (hydrogen atom),93.5
C-C,C=[C]C1CCC1=O + [CH3] (methyl radical),98.1
C-H,C=C(C)C1[CH]CC1=O + [H] (hydrogen atom),101.5
C-H,[CH]=C(C)C1CCC1=O + [H] (hydrogen atom),112.0

C=CC1CCC1=O

bond,radicals formed,enthalpy of homolysis (kcal/mol)
C-H,C=C[C]1CCC1=O + [H] (hydrogen atom),79.2
C-H,C=CC1C[CH]C1=O + [H] (hydrogen atom),93.6
C-C,[CH]=C (vinyl radical) + O=C1[CH]CC1,93.8
C-H,C=CC1[CH]CC1=O + [H] (hydrogen atom),101.4
C-H,C=[C]C1CCC1=O + [H] (hydrogen atom),106.5
C-H,[CH]=CC1CCC1=O + [H] (hydrogen atom),111.4

C=CCC1CCC1=O

bond,radicals formed,enthalpy of homolysis (kcal/mol)
C-C,[CH2]C=C (allyl radical) + O=C1[CH]CC1,69.0
C-H,C=C[CH]C1CCC1=O + [H] (hydrogen atom),85.3
C-H,C=CC[C]1CCC1=O + [H] (hydrogen atom),89.9
C-H,C=CCC1C[CH]C1=O + [H] (hydrogen atom),93.6
C-C,[CH]=C (vinyl radical) + [CH2]C1CCC1=O,99.7
C-H,C=CCC1[CH]CC1=O + [H] (hydrogen atom),101.3
C-H,C=[C]CC1CCC1=O + [H] (hydrogen atom),107.8
C-H,[CH]=CCC1CCC1=O + [H] (hydrogen atom),111.1

CC#CC1CCC1=O

bond,radicals formed,enthalpy of homolysis (kcal/mol)
C-H,CC#C[C]1CCC1=O + [H] (hydrogen atom),81.8
C-H,[CH2]C#CC1CCC1=O + [H] (hydrogen atom),90.9
C-H,CC#CC1C[CH]C1=O + [H] (hydrogen atom),93.7
C-H,CC#CC1[CH]CC1=O + [H] (hydrogen atom),102.2
C-C,[C]#CC + O=C1[CH]CC1,117.0
C-C,[CH3] (methyl radical) + [C]#CC1CCC1=O,125.9

CC(=O)C1CCC1=O

bond,radicals formed,enthalpy of homolysis (kcal/mol)
C-C,C[C]=O (acetyl radical) + O=C1[CH]CC1,78.2
C-C,[CH3] (methyl radical) + O=[C]C1CCC1=O,87.0
C-H,CC(=O)[C]1CCC1=O + [H] (hydrogen atom),89.9
C-H,CC(=O)C1C[CH]C1=O + [H] (hydrogen atom),93.2
C-H,[CH2]C(=O)C1CCC1=O + [H] (hydrogen atom),96.8
C-H,CC(=O)C1[CH]CC1=O + [H] (hydrogen atom),102.3